A relaxed molecule, calculated positions (Å). Atoms in the order of the SMILES, hydrogens last

## C=C[C@@H](O/C=C\S)[N+](=O)[O-]

C1: at (-1.510, -1.868, -0.998)
C2: at (-0.188, -1.728, -1.024)
C3: at (0.502, -0.465, -0.622)
O4: at (-0.381, 0.467, -0.141)
C5: at (0.111, 1.756, -0.091)
C6: at (-0.157, 2.555, 0.939)
S7: at (-1.029, 2.122, 2.386)
N8: at (1.519, -0.844, 0.476)
O9: at (1.251, -0.577, 1.628)
O10: at (2.519, -1.417, 0.074)
H11: at (-2.153, -1.062, -0.680)
H12: at (-1.965, -2.798, -1.303)
H13: at (0.469, -2.525, -1.341)
H14: at (1.141, -0.075, -1.415)
H15: at (0.676, 2.078, -0.956)
H16: at (0.182, 3.578, 0.898)
H17: at (-0.986, 0.802, 2.171)

Double bonds: C1=C2, C5=C6, N8=O9

Angles: C1–C2–C3 123°, C2–C3–O4 112°, C2–C3–N8 107°, O4–C3–N8 110°, C3–O4–C5 115°, O4–C5–C6 121°, C5–C6–S7 126°, C3–N8–O9 118°, C3–N8–O10 115°, O9–N8–O10 127°